Geometry (calculated, gas phase, Å, at the energy minimum):

**C=C/C=C\C(=O)C1CC1, C8H10O**

Rotational constants (GHz): 5.561, 0.746, 0.693

19
C8H10O
H -0.9714 1.7146 0.5777
C -2.0329 0.1671 -0.3376
C -0.9032 0.7267 0.1410
H 2.9516 0.2108 -0.7529
H 3.4864 1.7387 0.1131
C -3.3829 -1.5622 -1.3778
C 2.6492 0.1606 1.4226
H -1.3045 -1.7536 -1.0540
C 1.5237 0.9272 0.7622
C -2.1846 -1.1380 -0.9523
C 2.8954 0.8367 0.1244
H -3.5074 -2.5330 -1.8339
H -2.9448 0.7502 -0.2560
H 3.0691 0.5901 2.3185
H 2.5424 -0.9131 1.4049
H -4.2649 -0.9424 -1.2761
C 0.4466 0.1193 0.1332
O 0.6924 -0.9723 -0.3554
H 1.2396 1.8726 1.1984

**[C-]#[N+]C[C@H]1CO1, C4H5NO**

Rotational constants (GHz): 12.256, 2.117, 1.947

11
C4H5NO
H 1.4200 1.3447 -0.2967
H -1.6968 -0.2343 0.9671
C -1.5230 -0.3556 -0.0944
O -1.3537 0.8697 -0.8209
C -0.2282 0.0210 -0.6482
H 0.3826 1.0680 1.1062
H 0.1217 -0.4697 -1.5488
H -2.1201 -1.1028 -0.5982
C 0.8421 0.5951 0.2407
C 2.4290 -1.3051 1.0138
N 1.7265 -0.4312 0.6794

**CC(C)[C@H]1CN1c1ccc([N+](=O)[O-])cc1, C11H14N2O2**

Rotational constants (GHz): 1.791, 0.251, 0.228

29
C11H14N2O2
H -0.3666 -0.5569 2.7367
H 0.1926 -1.6423 -1.8921
C -1.2350 0.8277 -1.9071
C 0.4379 -1.4576 0.2968
H 1.3886 -0.7805 2.7886
H 0.3294 1.3132 1.0648
C -0.0633 2.8467 -0.3811
H -1.6347 2.3765 -3.3517
C -1.2106 2.1248 -2.3926
C 0.3506 -2.2406 1.5784
O -0.0543 5.3400 -1.4379
H 0.3821 3.6480 0.1873
C -0.6214 3.1170 -1.6223
O -1.0915 4.6979 -3.2274
H -0.8774 -2.7769 -0.9245
H 2.4334 -2.8246 1.6172
C 0.4285 -1.3010 2.7749
H 1.3904 -3.9662 0.7670
H -0.6241 -2.7352 1.5839
H 1.3728 -3.8933 2.5313
C -0.2650 -1.8859 -0.9413
C -0.6755 0.5278 -0.6618
N -0.7665 -0.7697 -0.1439
C -0.0934 1.5472 0.0978
C 1.4487 -3.2954 1.6240
H 0.3361 -1.8514 3.7105
H 1.3672 -0.9133 0.1439
N -0.5867 4.4859 -2.1335
H -1.6923 0.0380 -2.4861

**CN(C)/C=C\Cc1ccc([N+](=O)[O-])cc1, C11H14N2O2**

Rotational constants (GHz): 1.394, 0.261, 0.238

29
C11H14N2O2
H -1.5473 -2.5760 0.4242
C -1.5029 -0.4196 0.8257
N -0.9327 -0.7677 -2.3627
O 4.5275 1.3745 2.0894
H -2.1103 -0.6711 1.6965
C -1.1613 0.6353 -2.0917
C -1.4466 -1.6212 -0.0746
C 1.0296 -0.2235 0.6723
H -1.0386 1.1428 2.9756
H -2.2268 0.8717 -1.9806
C -1.2228 -1.7185 -1.3989
H 1.1252 2.0520 3.7971
H -0.6316 0.9429 -1.1948
H -0.7687 1.2145 -2.9253
C 2.2418 0.2857 1.1240
H 3.1716 0.0602 0.6261
C -0.1629 0.0812 1.3270
C 1.0787 1.4193 2.9252
H 1.0090 -0.8677 -0.1957
H -2.3497 -1.0378 -3.9248
H -0.7294 -0.5167 -4.4198
C -0.1195 0.9047 2.4562
H -1.2062 -2.7217 -1.8076
O 3.4968 2.3273 3.7384
N 3.5187 1.6407 2.7268
H -0.9941 -2.1808 -3.8962
C 2.2443 1.0999 2.2435
C -1.2774 -1.1456 -3.7207
H -2.0147 0.4149 0.3458

**C(=C\C1NCCCCCN1)/N[C@H]1CO[C@H]2S[C@H]2C1, C13H23N3OS**

Rotational constants (GHz): 1.096, 0.130, 0.126

41
C13H23N3OS
N 1.1541 -0.4094 1.6606
H 0.6863 2.6643 5.7973
H 1.1295 -0.9241 -0.3499
H -1.2841 0.3610 -3.8178
H -0.9653 -1.5759 -5.1364
C 1.6849 1.8627 2.5393
C 0.8803 0.5663 2.6904
O 0.7021 0.7809 5.0938
C -0.2877 -0.0748 -3.7675
H -0.1479 -2.6052 -2.3893
H 1.2763 2.4625 1.7271
H 1.1069 0.4214 -2.3317
S 3.0195 2.3581 5.0422
H 0.3553 0.5015 -4.4371
C 0.7247 -0.2100 0.3553
H -2.7035 -3.0849 -2.2365
C -0.1573 0.7021 -0.0786
H -1.4245 -1.5925 -0.6373
C -2.2018 -1.2417 -1.3259
N 0.1829 0.0200 -2.3851
H -3.1555 -1.3533 -0.8074
H 2.0704 -0.8234 1.7244
C 1.1523 -0.0650 4.0443
N -2.0454 0.1812 -1.6271
H -0.9660 -3.4804 -3.6651
C -0.8844 -2.5015 -3.1879
C -0.6988 0.7398 -1.4862
H 2.7083 1.6059 2.2641
C -0.3475 -1.5276 -4.2352
H -0.1881 0.7921 2.6557
H 1.4766 3.7371 3.7096
H -2.6728 0.7304 -1.0588
H 0.6523 -1.8608 -4.5248
H -2.9037 -1.7082 -3.3019
C 1.6879 2.6814 3.8216
H -0.8146 1.7968 -1.7738
H 2.2209 -0.2708 4.1677
C -2.2358 -2.1506 -2.5579
H 0.5918 -0.9891 4.1497
H -0.5872 1.4263 0.6039
C 1.2083 2.0575 5.0725